**Bonds broken and formed (computed, gas phase, 298.15 K, bond dissociation enthalpies in kcal/mol, from a machine-learned potential, ±0.5 kcal/mol)**

C#CCC(Br)(OC)OC + N (ammonia) → CON + C#CCC(Br)OC; broken O-C in C#CCC(Br)(OC)OC 90.6, N-H in N (ammonia) 107.2; formed O-N in CON 55.3, C-H in C#CCC(Br)OC 97.1; ΔH 197.8 - 152.4 = 45.4 kcal/mol

C#CCC(C)(OC)OC + F (hydrogen fluoride) → C#CCF (fluoromethylacetylene) + COC(C)OC; broken C-C in C#CCC(C)(OC)OC 76.9, F-H in F (hydrogen fluoride) 136.3; formed C-F in C#CCF (fluoromethylacetylene) 97.5, C-H in COC(C)OC 96.0; ΔH 213.2 - 193.5 = 19.7 kcal/mol